Computed conformers (isolated molecules, atoms numbered as in the SMILES, hydrogens last, from a machine-learned potential, ±0.4 kJ/mol):

C#C[C@H]1C=C[C@@H](CC=C)C=C1

| conformer | shape | relative energy (kJ/mol) |
| --- | --- | --- |
| 1 | C5-C6-C7-C8 -65°; C6-C7-C8-C9 116° | 0.0 |
| 2 | C5-C6-C7-C8 65°; C6-C7-C8-C9 124° | 1.1 |
| 3 | C5-C6-C7-C8 -62°; C6-C7-C8-C9 -112° | 2.2 |
| 4 | C5-C6-C7-C8 -166°; C6-C7-C8-C9 10° | 4.6 |
| 5 | C5-C6-C7-C8 64°; C6-C7-C8-C9 0° | 8.4 |

C#C[C@H]1C=C[C@H](CC=C)C=C1

| conformer | shape | relative energy (kJ/mol) |
| --- | --- | --- |
| 1 | C5-C6-C7-C8 170°; C6-C7-C8-C9 118° | 0.0 |
| 2 | C5-C6-C7-C8 -65°; C6-C7-C8-C9 -122° | 1.2 |
| 3 | C5-C6-C7-C8 61°; C6-C7-C8-C9 111° | 2.1 |
| 4 | C5-C6-C7-C8 70°; C6-C7-C8-C9 10° | 4.6 |
| 5 | C5-C6-C7-C8 -64°; C6-C7-C8-C9 -1° | 9.7 |

C#C[C@H]1C=C[C@@H](CCl)C=C1

| conformer | shape | relative energy (kJ/mol) |
| --- | --- | --- |
| 1 | C5-C6-C7-Cl8 -171° | 0.0 |
| 2 | C5-C6-C7-Cl8 63° | 3.9 |

C#C[C@H]1C=C[C@H](CF)C=C1

| conformer | shape | relative energy (kJ/mol) |
| --- | --- | --- |
| 1 | C5-C6-C7-F8 62° | 0.0 |
| 2 | C5-C6-C7-F8 -63° | 3.0 |